**Calculated deprotonation enthalpies of COCc1cc(F)c[nH]1 (isolated molecules, 298.15 K, ±2 kJ/mol)**

ion formed: atom, deprotonation enthalpy (kJ/mol)
- COCc1cc(F)c[n-]1: N, 1459